# Reaction enthalpies from bond strengths, calculated (isolated molecules, 298.15 K, bond dissociation enthalpies in kJ/mol, from a machine-learned potential, ±2 kJ/mol)

NC(CF)C[N+](=O)[O-] + ClCl -> O=[N+]([O-])CCl + NC(Cl)CF; broken C-C in NC(CF)C[N+](=O)[O-] 343, Cl-Cl in ClCl 242; formed C-Cl in O=[N+]([O-])CCl 323, C-Cl in NC(Cl)CF 333; ΔH 585 - 656 = -71 kJ/mol